Electron affinities of radicals, calculated (gas phase, 298.15 K, from a machine-learned potential, ±0.5 kcal/mol):

radical: anion; electron affinity (kcal/mol)
- CC(C)(C[S])C(=O)O: CC(C)(C[S-])C(=O)O; 67.2
- CC(C)(CS)C([O])=O: CC(C)(CS)C(=O)[O-]; 85.6